## Calculated conformers (gas phase, atoms numbered as in the SMILES, hydrogens last, ±0.1 kcal/mol)

### CC(C)[C@@H]1NCN[C@@H]2[C@H](C(=O)CC(=O)c3[nH]cnc3N)C[C@@]21CO

| conformer | shape | energy above the lowest (kcal/mol) |
| --- | --- | --- |
| 1 | C1-C2-C4-N5 56°; C8-C9-C10-O11 -96°; C9-C10-C12-C13 87°; C10-C12-C13-O14 -110°; C12-C13-C15-N16 -4°; C2 on C4 equatorial; C9 on C8 axial; C21 on C22 axial; C23 on C22 equatorial; hydrogen bond N16-H···O11 2.10 Å; hydrogen bond N20-H···O14 2.25 Å | 0.00 |
| 2 | C1-C2-C4-N5 60°; C8-C9-C10-O11 34°; C9-C10-C12-C13 129°; C10-C12-C13-O14 144°; C12-C13-C15-N16 8°; C2 on C4 equatorial; C9 on C8 axial; C21 on C22 axial; C23 on C22 equatorial; hydrogen bond N16-H···N7 1.91 Å; hydrogen bond N20-H···O14 2.14 Å | 0.83 |
| 3 | C1-C2-C4-N5 -57°; C8-C9-C10-O11 -115°; C9-C10-C12-C13 86°; C10-C12-C13-O14 -111°; C12-C13-C15-N16 -4°; hydrogen bond N16-H···O11 2.07 Å; hydrogen bond N20-H···O14 2.24 Å | 1.75 |
| 4 | C1-C2-C4-N5 59°; C8-C9-C10-O11 165°; C9-C10-C12-C13 81°; C10-C12-C13-O14 -112°; C12-C13-C15-N16 0°; C2 on C4 equatorial; C9 on C8 axial; C21 on C22 axial; C23 on C22 equatorial; hydrogen bond N7-H···O14 2.09 Å; hydrogen bond N16-H···O11 2.08 Å; hydrogen bond N20-H···O14 2.23 Å | 2.78 |
| 5 | C1-C2-C4-N5 -59°; C8-C9-C10-O11 42°; C9-C10-C12-C13 165°; C10-C12-C13-O14 102°; C12-C13-C15-N16 -176°; hydrogen bond N20-H···N7 2.10 Å | 3.25 |

### CC(C)[C@@H]1NCc2c(ncnc2C(F)F)O1

| conformer | shape | energy above the lowest (kcal/mol) |
| --- | --- | --- |
| 1 | C1-C2-C4-N5 -69°; N11-C12-C13-F14 111° | 0.00 |
| 2 | C1-C2-C4-N5 176°; N11-C12-C13-F14 -132° | 0.11 |
| 3 | C1-C2-C4-N5 -177°; N11-C12-C13-F14 -131° | 0.17 |
| 4 | C1-C2-C4-N5 -55°; N11-C12-C13-F14 129° | 0.98 |